**Acidities of C=CCOCC#N, calculated (gas phase, 298.15 K, ±0.019 eV)**

ion formed     atom  deprotonation enthalpy (eV)
C=CCO[CH-]C#N  C     16.161